Reaction enthalpies from bond strengths, computed (isolated molecules, 298.15 K, bond dissociation enthalpies in kJ/mol, ±2 kJ/mol):

CC(=O)c1ccnc(F)c1 + ammonia (N) → Nc1ccnc(F)c1 + acetaldehyde (CC=O): ΔH 30 kJ/mol
  broken: C-C in CC(=O)c1ccnc(F)c1 403, N-H in ammonia (N) 449
  formed: C-N in Nc1ccnc(F)c1 449, C-H in acetaldehyde (CC=O) 373

CC(C)(C)c1ncccc1C1CC1 + hydrogen fluoride (F) → fluoromethane (CF) + CC(C)c1ncccc1C1CC1: ΔH 43 kJ/mol
  broken: C-C in CC(C)(C)c1ncccc1C1CC1 312, F-H in hydrogen fluoride (F) 570
  formed: C-F in fluoromethane (CF) 461, C-H in CC(C)c1ncccc1C1CC1 378

OCc1c[nH]c(F)n1 + ammonia (N) → Nc1nc(CO)c[nH]1 + hydrogen fluoride (F): ΔH -42 kJ/mol
  broken: C-F in OCc1c[nH]c(F)n1 541, N-H in ammonia (N) 449
  formed: C-N in Nc1nc(CO)c[nH]1 462, F-H in hydrogen fluoride (F) 570

C=CN1CCN(SC)CC1 + hydrogen fluoride (F) → CSN1CCN(F)CC1 + ethylene (C=C): ΔH 214 kJ/mol
  broken: N-C in C=CN1CCN(SC)CC1 407, F-H in hydrogen fluoride (F) 570
  formed: N-F in CSN1CCN(F)CC1 301, C-H in ethylene (C=C) 462

CC(=O)OC1CCN(Cl)CC1 + methane (C) → CC(=O)OC1CCN(C)CC1 + hydrogen chloride (Cl): ΔH -84 kJ/mol
  broken: N-Cl in CC(=O)OC1CCN(Cl)CC1 248, C-H in methane (C) 438
  formed: N-C in CC(=O)OC1CCN(C)CC1 339, Cl-H in hydrogen chloride (Cl) 431

NCC=NCBr + hydrogen peroxide (OO) → NCC=NO + OCBr: ΔH -133 kJ/mol
  broken: N-C in NCC=NCBr 310, O-O in hydrogen peroxide (OO) 210
  formed: N-O in NCC=NO 256, C-O in OCBr 397